## Computed bonds broken and formed (gas phase, 298.15 K, bond dissociation enthalpies in kcal/mol, ±0.5 kcal/mol)

N#CC1CC(S)CO1 + CCl -> CS + N#CC1CC(Cl)CO1: ΔH -0.6 kcal/mol
  broken: S-C in N#CC1CC(S)CO1 72.0, C-Cl in CCl 83.6
  formed: S-C in CS 74.4, C-Cl in N#CC1CC(Cl)CO1 81.8